Enthalpies of isomers, calculated (gas phase, 298.15 K, ±1 kJ/mol):

C9H14ClF4O2P

isomer	ΔH relative to the lowest isomer listed (kJ/mol)
C[P@](CF)O[C@]1(C)COCC[C@]1(Cl)C(F)(F)F	0
C[P@](CF)O[C@@]1(C)COCC[C@@]1(Cl)C(F)(F)F	2
C[P@](CF)O[C@@]1(C)COCC[C@]1(Cl)C(F)(F)F	8
C[P@](CF)O[C@]1(C)COCC[C@@]1(Cl)C(F)(F)F	9

C7H11N3O2

isomer	ΔH relative to the lowest isomer listed (kJ/mol)
CC[C@]1([N+](=O)[O-])CC[C@H](C#N)N1	0
CC[C@]1([N+](=O)[O-])CC[C@@H](C#N)N1	5